Calculated vibrations of CP(C)[C@@]12CCC[C@@H]1[C@](F)(C(N)=O)NCC2, C11H20FN2OP (isolated molecules, harmonic)

Harmonic vibrations (cm^-1): 59, 71, 82, 103, 132, 157, 184, 191, 207, 221, 232, 246, 277, 291, 306, 330, 349, 366, 380, 422, 432, 464, 473, 524, 539, 565, 584, 606, 643, 687, 706, 726, 765, 802, 826, 853, 868, 888, 898, 906, 929, 947, 957, 963, 976, 1004, 1039, 1051, 1085, 1107, 1114, 1132, 1161, 1170, 1198, 1216, 1251, 1264, 1269, 1313, 1318, 1321, 1327, 1337, 1342, 1353, 1366, 1383, 1388, 1415, 1460, 1466, 1477, 1480, 1488, 1492, 1494, 1509, 1535, 1547, 1620, 1773, 2995, 3029, 3031, 3035, 3036, 3045, 3046, 3049, 3071, 3080, 3096, 3103, 3111, 3116, 3116, 3124, 3142, 3582, 3599, 3732
Zero-point energy: 193.8 kcal/mol
Entropy at 298.15 K (vibrations below 60 cm^-1 counted as 60): 533.3 J/(mol K)
Rotational constants (GHz): 0.769, 0.386, 0.353